A distorted molecule, calculated positions (Å), displacements from the relaxed shape (Å), forces (eV/Å, ±0.009) and work on the way back, half of force times distance (eV). Atoms in the order of the SMILES, hydrogens last

## O/C=C/[C@@H]1C[C@H]1c1ccc(F)cc1

24
positions, displacements, forces, work
O -4.32 -1.31 2.21 0.00 0.02 0.00 1.22 -0.24 -0.56 0.00
C -3.16 -0.58 1.93 0.04 0.02 -0.02 -1.56 -0.45 0.76 0.04
C -2.03 -1.06 1.45 0.03 0.01 0.01 -0.24 -0.88 -0.45 0.01
C -0.87 -0.22 1.15 0.01 0.00 -0.02 0.50 0.38 0.29 0.00
C -1.00 1.27 0.94 0.00 0.02 0.06 -0.31 -1.30 -1.59 0.06
C -0.64 0.32 -0.24 -0.02 0.01 -0.01 0.69 0.14 0.90 0.01
C 0.76 0.27 -0.80 0.00 -0.02 -0.01 -0.13 0.65 0.08 0.01
C 1.30 -0.93 -1.29 0.03 -0.02 0.01 -1.10 1.74 0.67 0.03
C 2.56 -0.95 -1.82 0.01 0.02 0.02 0.88 -2.29 -0.96 0.03
C 3.33 0.17 -1.87 0.01 -0.01 -0.02 0.39 1.72 0.43 0.01
F 4.56 0.16 -2.41 0.00 0.03 -0.04 -0.41 -0.27 0.20 0.01
C 2.85 1.37 -1.34 0.00 -0.01 0.02 0.15 0.16 -0.44 0.01
C 1.54 1.43 -0.85 -0.02 0.00 -0.02 0.60 0.17 0.12 0.01
H -4.14 -2.23 1.96 0.01 0.02 -0.02 -0.22 0.62 0.21 0.00
H -3.32 0.45 2.21 0.02 0.02 0.00 0.13 0.14 -0.10 0.00
H -1.95 -2.13 1.20 0.03 0.00 -0.02 -0.04 0.53 0.20 0.00
H 0.03 -0.51 1.71 0.00 -0.01 0.01 -0.04 0.07 -0.35 0.00
H -1.99 1.68 0.84 0.00 0.00 0.00 0.13 0.16 0.27 0.00
H -0.20 1.88 1.26 0.04 -0.01 -0.03 0.37 0.55 0.45 0.00
H -1.42 0.14 -0.95 -0.01 0.05 -0.01 -0.32 -0.09 -0.15 0.00
H 0.67 -1.77 -1.29 0.01 0.03 -0.02 -0.32 -1.00 0.01 0.02
H 2.94 -1.91 -2.21 -0.02 -0.02 0.02 -0.02 0.60 0.12 0.00
H 3.50 2.25 -1.40 0.02 -0.01 0.01 -0.39 -0.37 0.09 0.00
H 1.18 2.41 -0.49 0.00 0.05 -0.03 0.03 -0.75 -0.17 0.02

Sum of the work: 0.26 eV. Energy above the relaxed shape: 0.27 eV